# Computed reaction thermochemistry (isolated molecules, 298.15 K, ±1.8 to 4 kJ/mol)

| reaction | type | heat of reaction (kJ/mol) | ΔG (kJ/mol) | log10 K |
| --- | --- | --- | --- | --- |
| NC(=S)Cc1ccc([N+](=O)[O-])cc1 + nitric acid (O[N+](=O)[O-]) -> NC(=S)Cc1ccc([N+](=O)[O-])cc1[N+](=O)[O-] + water (O) | nitration of the aromatic ring with nitric acid | -115.3 | -106.0 | 18.6 |
| NC(=S)Cc1ccccc1 + chlorine (ClCl) -> NC(=S)Cc1cccc(Cl)c1 + hydrogen chloride (Cl) | chlorination of the aromatic ring | -121.6 | -118.9 | 20.8 |
| NC(=S)Cc1ccccc1 + methane (C) -> ethylbenzene (CCc1ccccc1) + NC=S | exchange of groups with methane | 35.1 | 25.0 | -4.4 |
| NCC(=S)Br + methane (C) -> CC(=S)Br + methylamine (CN) | exchange of groups with methane | 18.5 | 10.7 | -1.9 |
| NCC(=S)Br + methane (C) -> ethylamine (CCN) + S=CBr | exchange of groups with methane | 36.4 | 29.0 | -5.1 |
| NCC(=S)CC1CCC1 + chlorine (ClCl) -> NCC(=S)CC1CCC1Cl + hydrogen chloride (Cl) | chlorination of a saturated carbon | -131.3 | -127.8 | 22.4 |
| NCC(=S)CC1CCC1 + chlorine (ClCl) -> NC(Cl)C(=S)CC1CCC1 + hydrogen chloride (Cl) | chlorination of a saturated carbon | -136.6 | -132.4 | 23.2 |
| NCC(=S)Cc1ccco1 + nitric acid (O[N+](=O)[O-]) -> NCC(=S)Cc1ccc([N+](=O)[O-])o1 + water (O) | nitration of the aromatic ring with nitric acid | -109.4 | -101.7 | 17.8 |
| NCC(=S)Cc1ccco1 + methane (C) -> CC(=S)CN + 2-methylfuran (Cc1ccco1) | exchange of groups with methane | 7.6 | -3.6 | 0.6 |
| NCCC(=S)Oc1ccccc1 + nitric acid (O[N+](=O)[O-]) -> NCCC(=S)Oc1cccc([N+](=O)[O-])c1 + water (O) | nitration of the aromatic ring with nitric acid | -125.2 | -117.6 | 20.6 |
| NCCC(=S)Oc1ccccc1 + methane (C) -> CCCN + S=COc1ccccc1 | exchange of groups with methane | 39.2 | 29.1 | -5.1 |